**Conformers of CC#C/C=C(/c1cccs1)C1CC1, computed (gas phase, atoms numbered as in the SMILES, hydrogens last, ±0.1 kcal/mol)**

conformer: shape | ΔE (kcal/mol)
1: C4-C5-C6-C7 15°; C4-C5-C11-C12 -52° | 0.00
2: C4-C5-C6-C7 32°; C4-C5-C11-C12 37° | 0.97